## Geometry (calculated, isolated molecules, Å, at the energy minimum)

### FC(F)(F)O[C@H]1OC[C@H]2OCC[C@]23CC[C@@H]13, C10H13F3O3

29
FC(F)(F)O[C@H]1OC[C@H]2OCC[C@]23CC[C@@H]13 C10H13F3O3
H 2.20 1.74 -0.35
O 0.70 2.04 -1.72
C -0.61 2.39 -1.27
H 2.61 -0.51 -0.82
H 1.96 0.01 -2.38
H 1.19 1.68 2.21
C -0.25 0.02 2.20
O -1.13 -1.83 -0.12
H -0.57 3.32 -0.69
F -1.08 -3.97 0.50
C 0.27 0.94 0.34
C -1.04 1.22 -0.41
C 0.20 1.46 1.80
H -1.33 -0.09 2.08
C 1.72 -0.12 -1.33
O 0.68 -1.11 -1.31
H 1.56 -0.49 1.22
H 0.06 -0.37 3.16
C 1.31 1.23 -0.73
C 0.27 -1.56 -0.04
F -0.91 -3.50 -1.58
H -1.87 1.46 0.26
F -2.77 -3.16 -0.55
C 0.50 -0.44 0.94
H -0.47 2.29 2.00
C -1.46 -3.10 -0.44
H 0.79 -2.48 0.22
H -1.32 0.39 -1.05
H -1.23 2.55 -2.14

Rotational constants (GHz): 0.973, 0.367, 0.338

### C#CCC(=O)[C@]12CCCO[C@H]1N[C@@H](/C=N/O)N2, C11H15N3O3

32
C#CCC(=O)[C@]12CCCO[C@H]1N[C@@H](/C=N/O)N2 C11H15N3O3
N 0.12 -1.85 -0.33
C -0.32 0.35 -2.11
C -2.55 1.33 -1.72
C -0.86 -1.25 0.59
C -1.83 0.19 -2.28
O 0.40 0.42 -3.08
H 1.70 -1.06 -1.47
H 0.37 2.53 -0.40
H -3.60 3.14 -0.85
C 1.14 -0.86 -0.56
C 2.87 0.34 0.51
C -3.10 2.30 -1.25
H -1.54 0.69 0.29
H 2.70 2.47 0.66
H 1.62 1.87 -1.45
O 2.02 -0.81 0.55
O -1.12 -2.57 3.95
H 3.44 0.34 -0.43
H -1.86 -1.59 0.33
H -1.87 -3.07 4.28
N -0.67 0.19 0.40
C -0.61 -1.62 2.03
C 2.04 1.60 0.64
C 1.07 1.70 -0.53
H 3.56 0.22 1.34
C 0.27 0.40 -0.69
H 0.31 -1.31 2.50
H 1.50 1.57 1.58
H 0.50 -2.72 0.00
N -1.51 -2.30 2.63
H -2.03 0.10 -3.35
H -2.15 -0.73 -1.79

Rotational constants (GHz): 0.600, 0.390, 0.297

### C#CCC(=O)[C@]12CCCO[C@H]1N[C@@H](/C=N\O)N2, C11H15N3O3

32
C#CCC(=O)[C@]12CCCO[C@H]1N[C@@H](/C=N\O)N2 C11H15N3O3
C -0.25 0.72 -0.24
H -2.17 1.56 -0.64
C 0.43 -0.45 0.48
H -3.46 -0.35 0.48
C 0.47 2.04 0.05
H 2.10 -1.46 -0.14
H -1.84 1.35 1.08
H 1.90 -0.09 -2.34
C 0.20 2.06 2.57
C 1.06 2.33 1.43
H 3.39 -3.19 -2.49
O 0.60 2.86 -0.83
O -0.37 -1.63 0.43
H 1.97 1.72 1.50
O 2.87 -2.43 -2.20
C -1.74 0.89 0.10
H -0.29 -2.07 -2.51
N 1.56 -2.81 -2.56
C -0.50 1.85 3.53
H -1.12 1.67 4.38
C 1.12 -0.52 -1.71
H -1.60 -1.07 1.99
C -2.44 -0.46 0.10
N 1.60 -0.60 -0.32
H -2.13 -2.42 0.98
N -0.06 0.35 -1.64
H 1.37 3.37 1.42
H -2.50 -0.86 -0.91
H 0.68 -0.24 1.52
C 0.74 -1.87 -2.29
H 0.10 1.20 -2.17
C -1.67 -1.44 0.96

Rotational constants (GHz): 0.771, 0.365, 0.320

### C#CCC(=O)[C@]12CCCO[C@@H]1N[C@H](/C=N\O)N2, C11H15N3O3

32
C#CCC(=O)[C@]12CCCO[C@@H]1N[C@H](/C=N\O)N2 C11H15N3O3
H -4.14 -0.88 -3.35
H -0.98 0.92 1.89
H -0.00 -1.31 2.88
N 0.68 -1.60 0.87
O -1.68 1.32 -0.52
H 1.29 -2.28 1.31
H -3.18 -0.32 3.82
H -0.04 -0.32 -2.45
H 2.24 -0.17 1.01
N -2.69 -1.27 2.29
H 3.56 0.57 -0.58
H -1.85 -2.16 0.72
C 1.13 1.93 0.08
H 1.83 2.10 0.90
C 1.88 1.75 -1.25
H 2.54 2.60 -1.43
C -0.26 -1.03 1.86
H 0.44 2.77 0.04
O 1.96 -0.70 -0.93
H 1.16 1.73 -2.07
N -0.11 0.44 1.72
H 3.11 0.28 -2.27
C -3.19 -0.79 -2.89
C -1.66 -1.53 1.58
C -2.11 -0.68 -2.36
C 2.71 0.47 -1.28
O -2.34 -0.43 3.36
C 0.39 0.63 0.36
H -0.50 -1.50 -1.27
C -0.81 -0.56 -1.72
C -0.79 0.52 -0.64
C 1.42 -0.48 0.35

Rotational constants (GHz): 0.613, 0.442, 0.334

### O[C@H](F)Cc1ccc(Cl)cc1, C8H8ClFO

19
O[C@H](F)Cc1ccc(Cl)cc1 C8H8ClFO
C -0.69 -0.39 1.10
O 1.30 -2.26 -0.66
C -0.64 -0.97 -1.35
H 1.33 -1.64 0.08
H -1.34 -1.75 -1.07
C 0.18 2.20 0.59
Cl 0.20 2.88 3.20
H -0.66 0.18 3.18
C 0.67 -1.66 -1.71
C -0.05 1.78 1.89
C -0.46 0.00 -0.22
H 0.51 3.21 0.40
F 1.51 -0.70 -2.27
H -1.04 -1.40 1.31
H 0.53 -2.42 -2.47
H -1.01 -0.47 -2.24
C -0.49 0.49 2.16
H 0.16 1.62 -1.47
C -0.03 1.31 -0.46

Rotational constants (GHz): 2.428, 0.450, 0.426

### FC(F)/C=C/CCl, C4H5ClF2

12
FC(F)/C=C/CCl C4H5ClF2
C -0.51 -1.21 -1.41
H 0.07 0.97 2.47
F -0.47 -2.55 -1.18
H -1.56 -0.91 -1.44
H 1.54 0.86 1.47
F 0.02 -1.01 -2.64
H -1.33 0.62 0.36
C -0.27 0.40 0.43
Cl 0.39 2.90 1.19
H 1.34 -0.72 -0.35
C 0.28 -0.49 -0.39
C 0.49 1.13 1.48

Rotational constants (GHz): 6.331, 0.724, 0.674